Electron affinities of radicals (computed, gas phase, 298.15 K, ±0.5 kcal/mol)

| radical | anion | electron affinity (kcal/mol) |
| --- | --- | --- |
| CCCCC[CH]C=O | CCCCC[CH-]C=O | 41.9 |
| COCN1CC1B([O])O | COCN1CC1B([O-])O | 70.9 |